## Geometry of C=CC1=C[C@H](COC)C1, C8H12O, calculated (gas phase, Å, at the energy minimum)

21
C8H12O
C -2.5659 -1.0005 -2.6113
C -2.6868 -0.4400 -1.4018
C -1.6081 -0.4146 -0.4400
C -1.4760 0.0558 0.8166
C -0.0378 -0.3997 0.9535
C 0.9808 0.6985 1.1177
O 2.2705 0.1338 1.0351
C 3.2731 1.1171 1.1280
C -0.1910 -0.9505 -0.5001
H -1.6364 -1.4630 -2.9160
H -3.3845 -1.0098 -3.3150
H -3.6227 0.0205 -1.1071
H -2.1487 0.5685 1.4910
H 0.1341 -1.1760 1.7007
H 0.8528 1.2032 2.0847
H 0.8440 1.4504 0.3283
H 4.2325 0.6115 1.0698
H 3.1959 1.8386 0.3084
H 3.2092 1.6600 2.0763
H 0.4679 -0.4717 -1.2252
H -0.1028 -2.0322 -0.5937

Rotational constants (GHz): 4.767, 0.701, 0.654